Calculated positions (Å) and forces (kcal/mol/Å, ±0.2), distorted molecules. Atoms in the order of the SMILES, hydrogens last

**N#Cc1ccc(-c2cccnc2)cc1**

Energy above the relaxed shape: 20.1 kcal/mol

atom x y z Fx Fy Fz
N1 1.995 4.752 -2.439 -39.5 -88.6 46.4
C2 1.548 3.753 -1.926 53.6 123.2 -66.6
C3 1.042 2.600 -1.357 1.2 -59.7 40.3
C4 -0.324 2.357 -1.254 -4.0 10.2 -8.4
C5 -0.799 1.197 -0.637 -22.5 8.0 -14.7
C6 0.067 0.236 -0.131 -8.0 30.0 1.5
C7 -0.443 -0.928 0.551 -25.1 -35.6 11.9
C8 0.142 -2.219 0.422 78.7 93.3 -76.5
C9 -0.361 -3.273 0.961 -86.0 -82.5 92.7
C10 -1.566 -3.114 1.817 57.1 -17.3 -51.7
N11 -2.154 -1.975 1.923 -16.3 26.7 8.3
C12 -1.615 -0.906 1.298 -1.8 26.6 7.9
C13 1.422 0.538 -0.184 34.1 -65.9 34.2
C14 1.934 1.636 -0.757 16.2 64.6 -39.1
H15 -0.994 3.103 -1.699 2.0 -11.5 7.6
H16 -1.887 1.040 -0.629 14.1 -0.5 2.2
H17 1.057 -2.290 -0.235 -23.2 0.4 18.3
H18 0.068 -4.255 0.914 4.6 -4.3 -5.9
H19 -2.012 -3.961 2.289 -3.4 -10.7 7.3
H20 -2.140 0.050 1.506 9.5 -15.7 -7.8
H21 2.133 -0.192 0.300 -18.6 19.7 -13.9
H22 3.021 1.865 -0.821 -22.7 -10.3 5.8

**ClCn1cccc1**

Energy above the relaxed shape: 109.1 kcal/mol

atom x y z Fx Fy Fz
Cl1 0.178 -1.289 2.540 -3.0 -29.3 20.8
C2 0.953 -0.144 1.556 112.3 28.5 -39.0
N3 0.363 0.085 0.333 -45.8 26.9 -34.3
C4 0.648 -0.702 -0.742 -249.6 195.7 -85.5
C5 -0.624 -0.507 -1.630 101.2 79.0 158.6
C6 -1.279 0.768 -1.015 62.5 -181.2 -155.7
C7 -0.833 0.907 0.112 113.3 48.1 233.0
H8 1.020 0.778 1.996 -13.1 48.5 46.2
H9 2.210 -0.132 1.282 -74.2 -35.2 24.2
H10 1.055 -1.504 -0.591 119.1 -192.2 28.5
H11 -0.617 -0.752 -2.583 -9.4 -28.7 -100.1
H12 -2.016 1.039 -1.537 -131.6 70.7 -74.1
H13 -1.147 1.668 0.901 18.6 -30.8 -22.8

**C[C@H](CCS)P(=O)(O)O**

Energy above the relaxed shape: 24.3 kcal/mol

atom x y z Fx Fy Fz
C1 -0.538 -1.507 0.558 145.6 21.8 22.0
C2 -0.313 -0.124 -0.024 -90.9 -2.6 5.7
C3 1.002 0.284 -0.440 98.1 -31.5 19.8
C4 1.700 -0.629 -1.452 -40.8 -30.8 10.1
S5 0.819 -0.842 -3.015 -5.8 -36.3 5.6
P6 -1.049 1.151 1.008 -4.9 9.8 57.9
O7 -0.974 2.530 0.523 -5.6 -4.8 -6.5
O8 -0.291 1.003 2.476 -22.4 -77.1 -76.5
O9 -2.575 0.624 1.327 16.1 27.1 -15.7
H10 -1.410 -1.661 0.999 -94.9 -14.4 28.4
H11 0.204 -1.562 1.453 -21.8 -4.9 -30.6
H12 -0.220 -2.268 -0.126 -5.8 -10.6 -8.8
H13 -1.019 -0.063 -0.875 7.7 3.5 -1.6
H14 1.732 0.318 0.431 -21.2 -4.1 -12.8
H15 1.043 1.257 -0.791 -8.2 45.8 -19.9
H16 1.791 -1.645 -1.043 -5.5 3.5 -2.0
H17 2.679 -0.388 -1.700 39.1 24.3 -2.3
H18 0.797 0.403 -3.330 -0.4 35.6 -9.8
H19 -0.207 1.762 2.969 2.1 64.9 31.5
H20 -3.210 1.350 1.112 19.4 -19.2 5.7

**C=CC[C@H]1C=CCC[C@H]1NC(C)=O**

Energy above the relaxed shape: 7.7 kcal/mol

atom x y z Fx Fy Fz
C1 3.131 -2.380 0.105 -0.4 0.2 0.1
C2 2.818 -1.150 0.511 -0.1 0.6 -0.3
C3 1.427 -0.668 0.781 -2.1 1.0 0.2
C4 1.026 0.490 -0.145 5.4 -12.5 -19.7
C5 0.885 0.035 -1.573 8.6 -5.8 -4.5
C6 -0.040 0.510 -2.413 0.2 -0.2 0.3
C7 -1.025 1.580 -2.041 -3.0 7.5 -8.3
C8 -0.681 2.229 -0.702 -6.2 -1.3 -23.8
C9 -0.274 1.138 0.228 20.0 53.1 121.0
N10 -1.329 0.230 0.546 -9.8 -14.8 -24.6
C11 -1.751 -0.130 1.788 5.0 4.5 5.4
C12 -2.842 -1.173 1.819 0.0 0.3 0.3
O13 -1.308 0.366 2.811 -1.3 -1.3 -2.1
H14 2.365 -3.130 -0.048 0.2 0.2 -0.1
H15 4.155 -2.669 -0.077 0.1 -0.1 0.1
H16 3.613 -0.425 0.654 0.1 -0.1 0.0
H17 1.347 -0.322 1.814 -0.3 0.3 0.1
H18 0.724 -1.495 0.662 0.1 -0.2 0.1
H19 1.827 1.238 -0.094 -3.2 1.3 1.0
H20 1.575 -0.729 -1.914 -0.5 0.0 -1.5
H21 -0.093 0.111 -3.419 -0.2 0.0 0.3
H22 -1.057 2.339 -2.825 -0.4 -1.1 -1.4
H23 -2.034 1.156 -2.010 0.1 0.0 0.1
H24 0.152 2.922 -0.840 0.6 -2.0 1.5
H25 -1.527 2.801 -0.323 0.5 -2.3 2.3
H26 -0.082 1.649 1.294 -7.4 -22.1 -47.4
H27 -1.661 -0.302 -0.238 -6.2 -5.4 2.2
H28 -2.994 -1.662 0.860 -0.1 -0.3 -0.5
H29 -2.591 -1.915 2.573 0.1 0.6 -0.5
H30 -3.770 -0.692 2.120 0.2 0.0 0.1

**ClC/C=C\Oc1ccccc1**

Energy above the relaxed shape: 193.2 kcal/mol

atom x y z Fx Fy Fz
Cl1 1.772 -2.907 -2.942 11.0 2.6 -5.2
C2 2.510 -1.777 -1.785 -168.3 78.8 4.5
C3 1.930 -2.044 -0.431 21.5 60.0 -10.0
C4 1.389 -1.060 0.340 -28.5 -173.8 51.6
O5 0.958 -0.007 -0.103 -81.9 185.8 -73.8
C6 -0.335 0.659 0.305 80.1 -168.3 -9.4
C7 -0.196 1.875 0.470 -37.8 314.6 -17.8
C8 -1.627 2.749 0.769 21.7 -303.7 -22.3
C9 -2.720 1.891 1.026 124.5 0.3 -22.4
C10 -2.451 0.353 0.992 -566.2 288.4 149.1
C11 -1.481 -0.109 0.663 422.1 -199.8 -145.1
H12 2.263 -0.612 -2.089 -5.1 -66.6 11.7
H13 3.460 -1.670 -1.818 151.5 -18.1 -10.0
H14 2.232 -2.882 0.075 13.7 -49.3 22.9
H15 0.799 -1.395 1.218 27.8 -3.4 8.4
H16 0.615 2.770 0.025 -42.5 -82.9 38.1
H17 -1.503 3.652 0.961 13.9 185.4 27.5
H18 -3.594 2.411 1.201 -50.7 0.9 14.3
H19 -3.594 -0.068 1.164 80.7 -1.0 -6.6
H20 -1.422 -1.132 0.537 12.4 -49.7 -5.5

**C/N=C\C=C\C(C)=O**

Energy above the relaxed shape: 12.1 kcal/mol

atom x y z Fx Fy Fz
C1 1.826 -2.197 -0.369 0.6 0.0 0.0
N2 1.139 -2.320 0.910 0.6 -0.8 -0.4
C3 0.291 -1.423 1.233 0.0 1.2 -0.9
C4 -0.099 -0.243 0.461 5.3 -10.5 3.3
C5 -1.014 0.622 0.926 16.3 -20.5 -2.0
C6 -1.384 1.765 0.159 -124.8 103.5 81.7
C7 -0.882 2.153 -1.142 20.4 -6.5 -24.5
O8 -2.302 2.555 0.726 81.3 -70.1 -50.1
H9 2.407 -1.273 -0.425 -0.2 -0.2 -0.1
H10 2.509 -3.033 -0.481 -0.3 0.2 0.1
H11 1.125 -2.215 -1.206 0.0 0.0 0.1
H12 -0.207 -1.541 2.193 -0.2 -0.1 0.3
H13 0.366 -0.076 -0.502 -0.1 0.0 0.1
H14 -1.483 0.463 1.890 -1.7 4.8 -3.1
H15 -1.324 3.075 -1.507 -2.4 -1.8 5.9
H16 0.199 2.269 -1.073 2.5 0.5 -5.3
H17 -1.085 1.346 -1.845 2.6 0.4 -5.3